## Conformers, computed (gas phase, atoms numbered as in the SMILES, hydrogens last, machine-learned potential, ±0.4 kJ/mol)

### FC(F)[C@H]1C[C@H]1/N=N/c1ccccc1

| conformer | shape | energy above the lowest (kJ/mol) |
| --- | --- | --- |
| 1 | F1-C2-C4-C5 -156°; C5-C6-N7-N8 -145°; N7-N8-C9-C10 4° | 0.0 |
| 2 | F1-C2-C4-C5 -18°; C5-C6-N7-N8 -149°; N7-N8-C9-C10 13° | 10.5 |

### FC(F)[C@H]1C[C@@H]1/N=N/c1ccccc1

| conformer | shape | energy above the lowest (kJ/mol) |
| --- | --- | --- |
| 1 | F1-C2-C4-C5 85°; C5-C6-N7-N8 147°; N7-N8-C9-C10 3° | 0.0 |
| 2 | F1-C2-C4-C5 -33°; C5-C6-N7-N8 146°; N7-N8-C9-C10 -178° | 1.0 |

### FC(F)[C@H]1C[C@]2(C(F)(F)F)OCCC[C@@H]2CS1

| conformer | shape | energy above the lowest (kJ/mol) |
| --- | --- | --- |
| 1 | F1-C2-C4-C5 -56°; C5-C6-C7-F8 -177°; C2 on C4 equatorial; C7 on C6 equatorial; O11 on C6 axial; C14 on C15 equatorial; C5 on C6 equatorial; C7 on C6 axial; C16 on C15 axial | 0.0 |
| 2 | F1-C2-C4-C5 -58°; C5-C6-C7-F8 55° | 6.2 |
| 3 | F1-C2-C4-C5 69°; C5-C6-C7-F8 -57° | 10.1 |
| 4 | F1-C2-C4-C5 -59°; C5-C6-C7-F8 63° | 12.0 |
| 5 | F1-C2-C4-C5 169°; C5-C6-C7-F8 -58° | 15.5 |

### FC(F)[C@H]1C[C@@]2(C(F)(F)F)OCCC[C@H]2CS1

| conformer | shape | energy above the lowest (kJ/mol) |
| --- | --- | --- |
| 1 | F1-C2-C4-C5 64°; C5-C6-C7-F8 -56° | 0.0 |
| 2 | F1-C2-C4-C5 -54°; C5-C6-C7-F8 -67° | 3.8 |
| 3 | F1-C2-C4-C5 -176°; C5-C6-C7-F8 63° | 5.3 |
| 4 | F1-C2-C4-C5 175°; C5-C6-C7-F8 -175° | 5.6 |
| 5 | F1-C2-C4-C5 178°; C5-C6-C7-F8 174° | 7.5 |